# Bond lengths and angles, calculated (isolated molecules, atoms numbered as in the SMILES, hydrogens last)

## CC(C)C[C@@](N)(O)C#N

bond: length (Å)
C1-C2: 1.524
C2-C3: 1.526
C2-C4: 1.529
C4-C5: 1.531
C5-N6: 1.453
C5-O7: 1.404
C5-C8: 1.491
C8#N9: 1.156

angle: value (degrees)
C1-C2-C3: 110.1
C1-C2-C4: 113.5
C3-C2-C4: 108.5
C2-C4-C5: 117.9
C4-C5-N6: 114.2
C4-C5-O7: 108.2
C4-C5-C8: 109.6
N6-C5-O7: 107.9
N6-C5-C8: 106.6
O7-C5-C8: 110.3
C5-C8-N9: 179.0

## OB(O)[C@@H]1C[C@@H]1CC[C@H]1CS1

bond: length (Å)
O1-B2: 1.364
B2-O3: 1.370
B2-C4: 1.555
C4-C5: 1.516
C5-C6: 1.489
C6-C7: 1.507
C7-C8: 1.526
C8-C9: 1.505
C9-C10: 1.477
C10-S11: 1.817
C6-C4: 1.526
S11-C9: 1.822

angle: value (degrees)
O1-B2-O3: 117.2
O1-B2-C4: 118.1
O3-B2-C4: 124.7
B2-C4-C5: 122.8
B2-C4-C6: 121.0
C5-C4-C6: 58.6
C4-C5-C6: 61.0
C5-C6-C7: 120.8
C5-C6-C4: 60.3
C7-C6-C4: 120.8
C6-C7-C8: 113.3
C7-C8-C9: 113.2
C8-C9-C10: 120.1
C8-C9-S11: 117.4

## OB(O)[C@@H]1C[C@H]1CC[C@@H]1CS1

bond: length (Å)
O1-B2: 1.364
B2-O3: 1.370
B2-C4: 1.548
C4-C5: 1.525
C5-C6: 1.484
C6-C7: 1.504
C7-C8: 1.527
C8-C9: 1.504
C9-C10: 1.479
C10-S11: 1.815
C6-C4: 1.522
S11-C9: 1.817

angle: value (degrees)
O1-B2-O3: 117.5
O1-B2-C4: 118.5
O3-B2-C4: 124.1
B2-C4-C5: 118.8
B2-C4-C6: 118.8
C5-C4-C6: 58.3
C4-C5-C6: 60.8
C5-C6-C7: 120.4
C5-C6-C4: 60.9
C7-C6-C4: 118.5
C6-C7-C8: 112.2
C7-C8-C9: 111.6
C8-C9-C10: 119.5
C8-C9-S11: 118.6

## O=[N+]([O-])c1ccc([C@@H]2CCO2)cc1

bond: length (Å)
O1=N2: 1.223
N2-O3: 1.222
N2-C4: 1.468
C4:C5: 1.385
C5:C6: 1.389
C6:C7: 1.392
C7-C8: 1.497
C8-C9: 1.543
C9-C10: 1.531
C10-O11: 1.447
C7:C12: 1.396
C12:C13: 1.386
C13:C4: 1.387
O11-C8: 1.440

angle: value (degrees)
O1-N2-O3: 124.7
O1-N2-C4: 117.6
O3-N2-C4: 117.7
N2-C4-C5: 118.9
N2-C4-C13: 118.8
C5-C4-C13: 122.3
C4-C5-C6: 118.6
C5-C6-C7: 120.4
C6-C7-C8: 120.8
C6-C7-C12: 119.7
C8-C7-C12: 119.5
C7-C8-C9: 117.5
C7-C8-O11: 113.6
C9-C8-O11: 91.2

## CN[C@@H]1[C@@H](B(O)O)CC[C@@H]1C(C)=O

bond: length (Å)
C1-N2: 1.456
N2-C3: 1.455
C3-C4: 1.533
C4-B5: 1.579
B5-O6: 1.365
B5-O7: 1.359
C4-C8: 1.524
C8-C9: 1.533
C9-C10: 1.558
C10-C11: 1.509
C11-C12: 1.506
C11=O13: 1.216
C10-C3: 1.567

angle: value (degrees)
C1-N2-C3: 113.1
N2-C3-C4: 111.7
N2-C3-C10: 118.9
C4-C3-C10: 105.3
C3-C4-B5: 112.3
C3-C4-C8: 102.4
B5-C4-C8: 119.1
C4-B5-O6: 119.9
C4-B5-O7: 120.3
O6-B5-O7: 119.8
C4-C8-C9: 103.3
C8-C9-C10: 105.5
C9-C10-C11: 109.0
C9-C10-C3: 104.5

## CN[C@@H]1[C@@H](B(O)O)CC[C@H]1C(C)=O

bond: length (Å)
C1-N2: 1.459
N2-C3: 1.458
C3-C4: 1.531
C4-B5: 1.581
B5-O6: 1.359
B5-O7: 1.364
C4-C8: 1.526
C8-C9: 1.537
C9-C10: 1.561
C10-C11: 1.514
C11-C12: 1.507
C11=O13: 1.213
C10-C3: 1.541

angle: value (degrees)
C1-N2-C3: 113.4
N2-C3-C4: 111.8
N2-C3-C10: 116.9
C4-C3-C10: 105.0
C3-C4-B5: 112.6
C3-C4-C8: 101.9
B5-C4-C8: 118.8
C4-B5-O6: 120.5
C4-B5-O7: 119.7
O6-B5-O7: 119.8
C4-C8-C9: 104.1
C8-C9-C10: 105.4
C9-C10-C11: 109.9
C9-C10-C3: 105.1